Calculated reaction thermochemistry (gas phase, 298.15 K, machine-learned potential, ±0.6 kcal/mol):

reaction: type | reaction enthalpy (kcal/mol) | ΔG (kcal/mol)
CN(C)N(C#N)C(=O)O + chlorine, ClCl → CN(CCl)N(C#N)C(=O)O + hydrogen chloride, Cl: chlorination of a saturated carbon | -27.3 | -26.8
CN(C)N(C#N)C(=O)O + water, O → CN(C)N(C(N)=O)C(=O)O: addition of water to the C≡N bond | -38.6 | -26.4
CN(C)N(C#N)C(=O)O + methylamine, CN → CNC(=O)N(C#N)N(C)C + water, O: condensation of the acid with methylamine | -9.7 | -9.4
CN(C)N(C#N)C(=O)O + methanol, CO → COC(=O)N(C#N)N(C)C + water, O: esterification with methanol | -3.2 | -2.4
c1ncc(C2CC2)cc1C1CC1 + chlorine, ClCl → ClC1CC1c1cncc(C2CC2)c1 + hydrogen chloride, Cl: chlorination of a saturated carbon | -27.2 | -26.8
c1ncc(C2CC2)cc1C1CC1 + hydrogen, [H][H] → CC(C)c1cncc(C2CC2)c1: opening of the three-membered ring with hydrogen | -37.1 | -29.2
c1ncc(C2CC2)cc1C1CC1 + hydrogen, [H][H] → CCCc1cncc(C2CC2)c1: opening of the three-membered ring with hydrogen | -36.1 | -28.3
c1ncc(C2CC2)cc1C1CC1 + nitric acid, O[N+](=O)[O-] → O=[N+]([O-])c1ncc(C2CC2)cc1C1CC1 + water, O: nitration of the aromatic ring with nitric acid | -28.2 | -26.9
CCCC=CC(=O)CC#N + 1,3-butadiene, C=CC=C → CCCC1CC=CCC1C(=O)CC#N: Diels-Alder reaction with 1,3-butadiene | -36.5 | -21.7
CCCC=CC(=O)CC#N + water, O → CCCC=CC(=O)CC(N)=O: addition of water to the C≡N bond | -20.5 | -9.0
CCCC=CC(=O)CC#N + hydrogen bromide, Br → CCCC(Br)CC(=O)CC#N: addition of hydrogen bromide to the C=C bond | -14.8 | -4.2
CCCC=CC(=O)CC#N + bromine, BrBr → CCCC(Br)C(Br)C(=O)CC#N: addition of bromine to the C=C bond | -24.1 | -12.3
O=C(O)NC(F)F + chlorine, ClCl → O=C(O)NC(F)(F)Cl + hydrogen chloride, Cl: chlorination of a saturated carbon | -23.2 | -22.2
O=C(O)NC(F)F + water, O → NC(F)F + O=C(O)O: hydrolysis of the C(=O)-N bond | 3.0 | 2.6
O=C(O)NC(F)F + methanol, CO → COC(=O)NC(F)F + water, O: esterification with methanol | -4.8 | -3.7
O=C(O)NC(F)F + methylamine, CN → CNC(=O)NC(F)F + water, O: condensation of the acid with methylamine | -4.9 | -4.3